**Reaction enthalpies from bond strengths (calculated, isolated molecules, 298.15 K, bond dissociation enthalpies in kJ/mol, ±3 kJ/mol)**

C#Cc1cccc(OCOC(C)=O)c1 + Cl (hydrogen chloride) → CC(=O)Cl (acetyl chloride) + C#Cc1cccc(OCO)c1: ΔH 43 kJ/mol
  broken: C-O in C#Cc1cccc(OCOC(C)=O)c1 407, Cl-H in Cl (hydrogen chloride) 431
  formed: C-Cl in CC(=O)Cl (acetyl chloride) 352, O-H in C#Cc1cccc(OCO)c1 443